**Conformers, computed (gas phase, atoms numbered as in the SMILES, hydrogens last, ±0.1 kcal/mol)**

C=C[C@@H]1C[C@H]([N+](=O)[O-])OC1=O:

conformer  shape                                ΔE (kcal/mol)
1          C1-C2-C3-C4 -127°; C4-C5-N6-O7 91°   0.00
2          C1-C2-C3-C4 -7°; C4-C5-N6-O7 -107°   0.23
3          C1-C2-C3-C4 -16°; C4-C5-N6-O7 100°   1.49
4          C1-C2-C3-C4 -121°; C4-C5-N6-O7 100°  1.65
5          C1-C2-C3-C4 115°; C4-C5-N6-O7 99°    2.68

18
C=C[C@@H]1C[C@H]([N+](=O)[O-])OC1=O conformer 1, 0.00 kcal/mol
C 1.6244 2.0238 1.1527
C 0.8848 1.2547 0.3584
C 0.0212 0.1421 0.8767
C 0.2570 -1.2219 0.2192
C -0.9457 -1.3804 -0.7111
N -0.5437 -0.9225 -2.1040
O -0.1063 -1.7925 -2.8371
O -0.6275 0.2643 -2.3564
O -1.9588 -0.5641 -0.2372
C -1.4549 0.4133 0.6025
O -2.1446 1.2778 1.0296
H 2.2328 2.8192 0.7490
H 1.6332 1.8828 2.2252
H 0.8767 1.4179 -0.7123
H 0.1303 0.0882 1.9587
H 1.1964 -1.2894 -0.3232
H 0.2292 -2.0198 0.9570
H -1.3046 -2.3934 -0.8476

18
C=C[C@@H]1C[C@H]([N+](=O)[O-])OC1=O conformer 2, 0.23 kcal/mol
C 1.1514 -1.7534 -0.7038
C -0.1613 -1.5404 -0.7217
C -0.8463 -0.2009 -0.8099
C 0.0322 1.0410 -0.7267
C -0.0796 1.4272 0.7434
N 1.0384 0.7513 1.5310
O 0.7652 -0.1804 2.2550
O 2.1492 1.2181 1.3274
O -1.3089 0.9749 1.1988
C -1.7771 -0.0398 0.3883
O -2.7672 -0.6409 0.6473
H 1.5376 -2.7590 -0.6331
H 1.8801 -0.9559 -0.7471
H -0.8427 -2.3801 -0.6602
H -1.4808 -0.1941 -1.6960
H 1.0639 0.9018 -1.0309
H -0.3927 1.8474 -1.3200
H 0.0384 2.4830 0.9581

18
C=C[C@@H]1C[C@H]([N+](=O)[O-])OC1=O conformer 3, 1.49 kcal/mol
C 2.5871 -0.6296 -0.4927
C 1.9566 0.5300 -0.3291
C 0.6376 0.6949 0.3590
C -0.2065 -0.5510 0.5794
C -1.6303 0.0026 0.5104
N -2.5108 -0.9804 -0.2241
O -3.1974 -1.6995 0.4848
O -2.4261 -1.0212 -1.4341
O -1.5922 1.1922 -0.2200
C -0.2982 1.6135 -0.4103
O -0.0388 2.5823 -1.0467
H 2.1795 -1.5646 -0.1336
H 3.5409 -0.6712 -0.9965
H 2.3934 1.4492 -0.6989
H 0.8006 1.2099 1.3130
H -0.0185 -1.0629 1.5175
H -0.0587 -1.2460 -0.2465
H -2.1183 0.1518 1.4685

18
C=C[C@@H]1C[C@H]([N+](=O)[O-])OC1=O conformer 4, 1.65 kcal/mol
C -3.0346 0.3461 -0.4452
C -1.8701 -0.2861 -0.3306
C -0.6513 0.3324 0.2697
C 0.5630 0.3985 -0.6536
C 1.7344 0.2570 0.3190
N 2.7885 -0.6331 -0.2973
O 3.7354 -0.0526 -0.8040
O 2.5878 -1.8305 -0.2953
O 1.2567 -0.3622 1.4740
C -0.1178 -0.4432 1.4661
O -0.7156 -1.0096 2.3206
H -3.8920 -0.1357 -0.8900
H -3.1601 1.3603 -0.0901
H -1.7637 -1.3054 -0.6842
H -0.8956 1.3282 0.6491
H 0.6237 1.3117 -1.2361
H 0.5569 -0.4550 -1.3310
H 2.2544 1.1791 0.5588

C=C[C@@H]1C[C@@H](c2ccccc2)OC1=O:

conformer  shape                               ΔE (kcal/mol)
1          C1-C2-C3-C4 -17°; C4-C5-C6-C7 110°  0.00
2          C1-C2-C3-C4 116°; C4-C5-C6-C7 96°   0.67
3          C1-C2-C3-C4 -5°; C4-C5-C6-C7 83°    0.73
4          C1-C2-C3-C4 118°; C4-C5-C6-C7 111°  1.21
5          C1-C2-C3-C4 -133°; C4-C5-C6-C7 84°  1.23